Proton affinity by substituent, computed (isolated molecules, 298.15 K, machine-learned potential, ±0.02 eV)

substituent,molecule,product,proton affinity (eV)
dimethylamino,CN(C)C(=S)CCc1ccccc1,CN(C)C(=[SH+])CCc1ccccc1,9.808
carboxymethyl,O=C(O)CC(=S)CCc1ccccc1,O=C(O)CC(=[SH+])CCc1ccccc1,9.069
cyclopropyl,S=C(CCc1ccccc1)C1CC1,[SH+]=C(CCc1ccccc1)C1CC1,9.246
bromo,S=C(Br)CCc1ccccc1,[SH+]=C(Br)CCc1ccccc1,8.615
mercapto,S=C(S)CCc1ccccc1,SC(=[SH+])CCc1ccccc1,8.991
methoxy,COC(=S)CCc1ccccc1,COC(=[SH+])CCc1ccccc1,9.079
H,S=CCCc1ccccc1,[SH+]=CCCc1ccccc1,8.808